**Conformers (computed, gas phase, atoms numbered as in the SMILES, hydrogens last, from a machine-learned potential, ±0.1 kcal/mol)**

C[C@H](F)CCC1CC1

conformer: shape, energy above the lowest (kcal/mol)
1: C1-C2-C4-C5 180°; C2-C4-C5-C6 -180°; C4-C5-C6-C7 -154°, 0.00
2: C1-C2-C4-C5 176°; C2-C4-C5-C6 60°; C4-C5-C6-C7 77°, 0.20
3: C1-C2-C4-C5 57°; C2-C4-C5-C6 174°; C4-C5-C6-C7 -152°, 0.65
4: C1-C2-C4-C5 -68°; C2-C4-C5-C6 -62°; C4-C5-C6-C7 93°, 0.79
5: C1-C2-C4-C5 -62°; C2-C4-C5-C6 -60°; C4-C5-C6-C7 -147°, 0.84

CCC(=O)O/N=C\COC

1: C1-C2-C3-O4 0°; C2-C3-O5-N6 -1°; C3-O5-N6-C7 179°; N6-C7-C8-O9 -179°; C7-C8-O9-C10 179°, 0.00
2: C1-C2-C3-O4 -3°; C2-C3-O5-N6 -180°; C3-O5-N6-C7 -179°; N6-C7-C8-O9 -179°; C7-C8-O9-C10 -180°, 0.77
3: C1-C2-C3-O4 -6°; C2-C3-O5-N6 174°; C3-O5-N6-C7 171°; N6-C7-C8-O9 -170°; C7-C8-O9-C10 76°, 1.55
4: C1-C2-C3-O4 0°; C2-C3-O5-N6 2°; C3-O5-N6-C7 179°; N6-C7-C8-O9 -115°; C7-C8-O9-C10 74°, 1.82

C=C/C=C\CSC

1: C1-C2-C3-C4 179°; C3-C4-C5-S6 -109°; C4-C5-S6-C7 66°, 0.00
2: C1-C2-C3-C4 -178°; C3-C4-C5-S6 -95°; C4-C5-S6-C7 -171°, 1.65
3: C1-C2-C3-C4 180°; C3-C4-C5-S6 -103°; C4-C5-S6-C7 -66°, 2.04
4: C1-C2-C3-C4 178°; C3-C4-C5-S6 114°; C4-C5-S6-C7 70°, 2.10
5: C1-C2-C3-C4 -46°; C3-C4-C5-S6 -118°; C4-C5-S6-C7 68°, 3.29

OCC/C=C/C=C/c1ccc(C(F)(F)F)cc1

1: H18-O1-C2-C3 -53°; O1-C2-C3-C4 64°; C2-C3-C4-C5 -107°; C4-C5-C6-C7 -179°; C6-C7-C8-C9 -174°, 0.00
2: H18-O1-C2-C3 176°; O1-C2-C3-C4 -63°; C2-C3-C4-C5 -121°; C4-C5-C6-C7 -179°; C6-C7-C8-C9 8°, 1.04
3: H18-O1-C2-C3 177°; O1-C2-C3-C4 176°; C2-C3-C4-C5 116°; C4-C5-C6-C7 179°; C6-C7-C8-C9 175°, 1.25
4: H18-O1-C2-C3 65°; O1-C2-C3-C4 175°; C2-C3-C4-C5 114°; C4-C5-C6-C7 179°; C6-C7-C8-C9 -9°, 1.47
5: H18-O1-C2-C3 180°; O1-C2-C3-C4 65°; C2-C3-C4-C5 -120°; C4-C5-C6-C7 -180°; C6-C7-C8-C9 -8°, 1.64